# Conformers (calculated, isolated molecules, atoms numbered as in the SMILES, hydrogens last, from a machine-learned potential, ±0.4 kJ/mol)

## C=Cc1cccc(C(=O)CC(=O)OC)c1

conformer  shape                                                                                               ΔE (kJ/mol)
1          C1-C2-C3-C4 -164°; C6-C7-C8-O9 -9°; C7-C8-C10-C11 -57°; C8-C10-C11-O12 128°; C10-C11-O13-C14 178°   0.00
2          C1-C2-C3-C4 -7°; C6-C7-C8-O9 -6°; C7-C8-C10-C11 -60°; C8-C10-C11-O12 134°; C10-C11-O13-C14 179°     2.28
3          C1-C2-C3-C4 178°; C6-C7-C8-O9 -179°; C7-C8-C10-C11 -178°; C8-C10-C11-O12 95°; C10-C11-O13-C14 175°  3.82
4          C1-C2-C3-C4 174°; C6-C7-C8-O9 0°; C7-C8-C10-C11 -179°; C8-C10-C11-O12 97°; C10-C11-O13-C14 175°     4.15

## C=Cc1cccc(C(=O)CC(F)(F)F)c1

conformer  shape                                                                          ΔE (kJ/mol)
1          C1-C2-C3-C4 5°; C6-C7-C8-O9 179°; C7-C8-C10-C11 -178°; C8-C10-C11-F12 -62°     0.00
2          C1-C2-C3-C4 -178°; C6-C7-C8-O9 -179°; C7-C8-C10-C11 -179°; C8-C10-C11-F12 61°  0.05
3          C1-C2-C3-C4 162°; C6-C7-C8-O9 -4°; C7-C8-C10-C11 90°; C8-C10-C11-F12 -64°      0.10
4          C1-C2-C3-C4 7°; C6-C7-C8-O9 178°; C7-C8-C10-C11 90°; C8-C10-C11-F12 175°       0.32
5          C1-C2-C3-C4 176°; C6-C7-C8-O9 180°; C7-C8-C10-C11 -89°; C8-C10-C11-F12 63°     0.47

## C=Cc1cccc(C(=O)CC=O)c1

conformer  shape                                                                          ΔE (kJ/mol)
1          C1-C2-C3-C4 166°; C6-C7-C8-O9 -10°; C7-C8-C10-C11 81°; C8-C10-C11-O12 -114°    0.00
2          C1-C2-C3-C4 9°; C6-C7-C8-O9 170°; C7-C8-C10-C11 83°; C8-C10-C11-O12 -116°      1.59
3          C1-C2-C3-C4 8°; C6-C7-C8-O9 -9°; C7-C8-C10-C11 82°; C8-C10-C11-O12 -117°       1.83
4          C1-C2-C3-C4 -175°; C6-C7-C8-O9 -179°; C7-C8-C10-C11 177°; C8-C10-C11-O12 129°  3.67

## C=Cc1cccc(C(=O)CCc2ccccc2)c1

conformer  shape                                                                                                  ΔE (kJ/mol)
1          C1-C2-C3-C4 -166°; C6-C7-C8-O9 15°; C7-C8-C10-C11 -109°; C8-C10-C11-C12 68°; C10-C11-C12-C13 89°       0.00
2          C1-C2-C3-C4 2°; C6-C7-C8-O9 179°; C7-C8-C10-C11 -179°; C8-C10-C11-C12 -180°; C10-C11-C12-C13 92°       3.16
3          C1-C2-C3-C4 176°; C6-C7-C8-O9 1°; C7-C8-C10-C11 -179°; C8-C10-C11-C12 179°; C10-C11-C12-C13 -82°       3.41
4          C1-C2-C3-C4 -171°; C6-C7-C8-O9 -180°; C7-C8-C10-C11 -178°; C8-C10-C11-C12 -178°; C10-C11-C12-C13 -79°  3.46
5          C1-C2-C3-C4 -9°; C6-C7-C8-O9 -1°; C7-C8-C10-C11 -177°; C8-C10-C11-C12 179°; C10-C11-C12-C13 -87°       3.73

## C=Cc1cccc(C(=O)CCl)c1

conformer  shape                                                     ΔE (kJ/mol)
1          C1-C2-C3-C4 161°; C6-C7-C8-O9 0°; C7-C8-C10-Cl11 70°      0.00
2          C1-C2-C3-C4 6°; C6-C7-C8-O9 -174°; C7-C8-C10-Cl11 69°     0.21
3          C1-C2-C3-C4 174°; C6-C7-C8-O9 174°; C7-C8-C10-Cl11 -69°   0.29
4          C1-C2-C3-C4 -11°; C6-C7-C8-O9 2°; C7-C8-C10-Cl11 70°      0.56
5          C1-C2-C3-C4 172°; C6-C7-C8-O9 179°; C7-C8-C10-Cl11 -179°  3.50

## C=Cc1cccc(C(=O)CF)c1

conformer  shape                                                    ΔE (kJ/mol)
1          C1-C2-C3-C4 -164°; C6-C7-C8-O9 -11°; C7-C8-C10-F11 -43°  0.00
2          C1-C2-C3-C4 -7°; C6-C7-C8-O9 -164°; C7-C8-C10-F11 43°    0.03
3          C1-C2-C3-C4 174°; C6-C7-C8-O9 -167°; C7-C8-C10-F11 43°   0.19
4          C1-C2-C3-C4 -14°; C6-C7-C8-O9 13°; C7-C8-C10-F11 44°     0.46
5          C1-C2-C3-C4 3°; C6-C7-C8-O9 180°; C7-C8-C10-F11 -180°    1.35